**Enthalpies of isomers (computed, isolated molecules, 298.15 K)**

**C8H16N2 (±0.02 eV)**

isomer	enthalpy above the lowest of these (eV)
C1CN[C@@H]2CCCN[C@H]2C1	0.000
C1CN[C@@H]2CCNC[C@H]2C1	0.082
C1CN[C@@H]2CNCC[C@H]2C1	0.092
NC[C@@H]1CC[C@@H]2CCN[C@@H]21	0.148
NC[C@@H]1CC[C@H]2NCC[C@@H]12	0.194
C1CN[C@H]2CCC[C@H]2NC1	0.433
C1CC[C@@H]2CNN[C@@H]2CC1	1.000
NCN1CC[C@@H](C2CC2)C1	1.286
C=CN1CC[C@@H](N(C)C)C1	1.337
NC[C@@H]1CCN(C2CC2)C1	1.361
CN1CCN(C2CC2)CC1	1.530
C=C[C@@H]1CCN(N(C)C)C1	2.209

**C11H10N2O5 (±0.012 eV)**

isomer	enthalpy above the lowest of these (eV)
C=CO[C@@H](/C=C/c1ccc([N+](=O)[O-])cc1)[N+](=O)[O-]	0.000
C=CO[C@@H](/C=C\c1ccc([N+](=O)[O-])cc1)[N+](=O)[O-]	0.057

**C3H9BO (±0.011 eV)**

isomer	enthalpy above the lowest of these (eV)
CB(C)CO	0.000
CBCCO	0.426
BCCCO	0.971
BCCOC	1.350

**C5H8O2S (±0.008 eV)**

isomer	enthalpy above the lowest of these (eV)
O/C(=C\S)C[C@@H]1CO1	0.000
O/C(=C/S)C[C@@H]1CO1	0.077

**C13H14O2 (±0.011 eV)**

isomer	enthalpy above the lowest of these (eV)
COc1ccc(/C=C/[C@@H]2C[C@H]2C=O)cc1	0.000
COc1ccc(/C=C/[C@@H]2C[C@@H]2C=O)cc1	0.044
COc1ccc(/C=C\[C@@H]2C[C@H]2C=O)cc1	0.084
COc1ccc(/C=C\[C@@H]2C[C@@H]2C=O)cc1	0.132

**C6H10FN (±0.016 eV)**

isomer	enthalpy above the lowest of these (eV)
C=CN1CC[C@@H](F)C1	0.000
CC#C[C@@H](F)CCN	0.937
C#CC[C@@H](F)CCN	0.981
C=C[C@@H]1CCN(F)C1	1.746

**C3H4F3NOS (±0.008 eV)**

isomer	enthalpy above the lowest of these (eV)
O/N=C(\S)CC(F)(F)F	0.000
O/N=C(/S)CC(F)(F)F	0.164

**C8H13NOSSi (±0.01 eV)**

isomer	enthalpy above the lowest of these (eV)
CO/C(C[SiH3])=N/Cc1cccs1	0.000
CO/C(C[SiH3])=N\Cc1cccs1	0.192